Calculated bond lengths and angles of C=C/C=C(\SC)C(=O)C(=C)C (isolated molecules, atoms numbered as in the SMILES, hydrogens last)

bond: length (Å)
C1=C2: 1.341
C2-C3: 1.447
C3=C4: 1.354
C4-S5: 1.754
S5-C6: 1.804
C4-C7: 1.495
C7=O8: 1.218
C7-C9: 1.494
C9=C10: 1.338
C9-C11: 1.498

angle: value (degrees)
C1-C2-C3: 122.2
C2-C3-C4: 125.9
C3-C4-S5: 121.1
C3-C4-C7: 119.8
S5-C4-C7: 118.3
C4-S5-C6: 102.0
C4-C7-O8: 120.7
C4-C7-C9: 119.9
O8-C7-C9: 119.4
C7-C9-C10: 121.4
C7-C9-C11: 115.2
C10-C9-C11: 123.1